Tautomeric equilibria, calculated (isolated molecules, 298.15 K, ±0.6 kcal/mol)

tautomer A: tautomer B, ΔH (A to B) (kcal/mol), ΔG (A to B) (kcal/mol)
- NC(=O)c1cc(CO)ccc1C(F)(F)F: N=C(O)c1cc(CO)ccc1C(F)(F)F, 12.1, 12.2
- NC(=O)c1ccc(Br)c(C2CC2)c1: N=C(O)c1ccc(Br)c(C2CC2)c1, 11.3, 11.6